# Heats of reaction (calculated, gas phase, 298.15 K, ±0.6 kcal/mol)

reaction                                                                    type                                heat of reaction (kcal/mol)
NCC1CC(Cl)CO1 ⇌ NCC1CC=CO1 + hydrogen chloride, Cl                          loss of hydrogen chloride           11.9
NCC1CC(F)CO1 + chlorine, ClCl ⇌ NCC1OCC(F)C1Cl + hydrogen chloride, Cl      chlorination of a saturated carbon  -27.6
NCC1CC(N)CO1 + chlorine, ClCl ⇌ NCC1OCC(N)C1Cl + hydrogen chloride, Cl      chlorination of a saturated carbon  -31.5
NCC1CC(O)CO1 ⇌ NCC1C=CCO1 + water, O                                        loss of water                       13.9
NCC1CC(S)CO1 + methane, C ⇌ CC1CC(S)CO1 + methylamine, CN                   exchange of groups with methane     6.1
NCC1COC(Br)C1 + chlorine, ClCl ⇌ NC(Cl)C1COC(Br)C1 + hydrogen chloride, Cl  chlorination of a saturated carbon  -35.9